Geometry (calculated, isolated molecules, Å, at the energy minimum)

29
C14H13NO
C 2.184 -3.898 0.406
C 1.445 1.528 -0.908
C 3.520 -4.022 0.213
N -4.820 1.054 1.201
H -4.877 0.205 1.739
H -2.508 0.224 2.206
C -3.551 1.319 0.682
C -2.406 0.833 1.317
H 0.409 3.296 -1.266
C 1.553 0.137 -0.532
O 1.776 -2.627 0.151
C -2.130 2.452 -0.906
C 2.726 -0.528 -0.548
H 4.102 -4.917 0.343
C -3.395 2.143 -0.434
H -2.031 3.093 -1.773
H 2.342 1.979 -1.318
C -0.976 1.942 -0.302
C 3.979 -2.732 -0.193
C -1.144 1.141 0.833
C 2.883 -1.919 -0.217
H 1.416 -4.585 0.709
H 0.653 -0.399 -0.261
C 0.338 2.298 -0.848
H 4.984 -2.438 -0.437
H -5.563 1.110 0.526
H -4.270 2.547 -0.927
H -0.275 0.778 1.365
H 3.638 -0.011 -0.821

Structure: Nc1ccc(/C=C\C=C\c2ccco2)cc1

16
C6H6F2O2
C -0.166 0.910 2.572
O 1.015 0.775 2.774
C -0.865 0.595 1.312
H 1.853 -0.757 -1.311
F 1.454 -2.275 -2.526
H -1.876 -0.052 -1.050
F 1.789 -0.236 -3.226
C 1.268 -0.967 -2.202
H 0.890 -0.018 0.396
H -0.753 -0.902 -2.985
C -0.175 0.118 0.266
O -1.019 1.382 3.503
C -0.806 -0.211 -0.998
H -0.489 1.562 4.290
H -1.932 0.763 1.272
C -0.188 -0.688 -2.088

Structure: O=C(O)/C=C/C=C\C(F)F

16
C6H6F2O2
H -1.246 -0.554 1.617
H 0.438 1.030 2.330
F 3.016 1.573 1.868
C -1.165 -1.451 -1.717
O -0.277 -0.880 -2.302
H -1.707 -2.350 -3.259
C 1.978 1.930 1.063
H 0.653 0.346 -0.667
C 0.812 1.045 1.313
H 2.324 1.909 0.030
C 0.260 0.313 0.339
F 1.666 3.215 1.384
H -2.360 -1.928 0.031
C -1.520 -1.331 -0.290
O -1.991 -2.320 -2.336
C -0.880 -0.548 0.596

Structure: O=C(O)/C=C\C=C\C(F)F

17
C6H8O3
C 0.712 -2.130 1.248
O 0.275 -2.501 2.550
H -0.334 -1.826 2.857
C 1.074 0.292 0.573
C -0.029 0.397 -0.361
H 2.248 -0.748 1.954
H 1.670 1.187 0.708
O -1.589 2.775 -2.532
H -2.358 2.714 -3.113
C 1.407 -0.806 1.273
H 0.279 2.422 -0.929
H -0.117 -2.142 0.540
H 1.412 -2.908 0.948
C -1.458 1.561 -1.957
O -2.209 0.647 -2.191
H -0.672 -0.456 -0.533
C -0.310 1.522 -1.036

Structure: O=C(O)/C=C/C=C\CO